# Calculated interaction energies (gas phase, molecules kept rigid in the shapes that they have in contact, zero with the same shapes far apart, ±0.1 kcal/mol)

## O=C1NC[C@@H]1Cl and ethylene oxide (C1CO1), H···O

distance (Å): interaction energy (kcal/mol)
1.52: -3.5
1.72: -8.2
1.92: -9.3
2.12: -8.7
2.32: -7.6
2.62: -5.9
2.92: -4.4
3.42: -2.8
3.92: -1.8
4.92: -0.9
5.92: -0.5
7.92: -0.2

## COC/C=C/F and hydrogen fluoride (F), O···H

1.24: -0.3
1.44: -8.7
1.64: -10.4
1.84: -9.6
2.04: -8.1
2.34: -5.8
2.64: -4.1
3.14: -2.3
3.64: -1.4
4.64: -0.6
5.64: -0.3
7.64: -0.1

## C[Si](C)(C)CBr and c1cnc[nH]1, Br···H

2.56: -3.5
2.76: -5.5
2.96: -5.9
3.16: -5.7
3.36: -5.1
3.66: -4.2
3.96: -3.3
4.46: -2.2
4.96: -1.5
5.96: -0.7
6.96: -0.4
8.96: -0.2

## acetylene (C#C) and chloroform (ClC(Cl)Cl), C···Cl

3.26: -1.3
3.46: -2.5
3.66: -2.8
3.86: -2.6
4.06: -2.3
4.36: -1.8
4.66: -1.3
5.16: -0.8
5.66: -0.5
6.66: -0.2
7.66: -0.1
9.66: 0.0

## FCCCCl and dimethyl sulfide (CSC), C···S

3.26: -2.3
3.46: -3.9
3.66: -4.3
3.86: -4.1
4.06: -3.6
4.36: -2.9
4.66: -2.2
5.16: -1.4
5.66: -0.9
6.66: -0.4
7.66: -0.2
9.66: -0.1

## ethylene (C=C) and acetylene (C#C), C···C

3.42: -0.7
3.62: -1.3
3.82: -1.5
4.02: -1.4
4.22: -1.2
4.52: -0.9
4.82: -0.7
5.32: -0.4
5.82: -0.3
6.82: -0.1
7.82: -0.1
9.82: 0.0